Reaction thermochemistry, calculated (gas phase, 298.15 K, machine-learned potential, ±3 kJ/mol)

reaction                                                                                        type                                              reaction enthalpy (kJ/mol)
CON1CCC(C2CC2)CC1 + chlorine (ClCl) → ClCON1CCC(C2CC2)CC1 + hydrogen chloride (Cl)              chlorination of a saturated carbon                -129.7
CON1CCC(C2CC2)CC1 + hydrogen ([H][H]) → CCCC1CCN(OC)CC1                                         opening of the three-membered ring with hydrogen  -147.9
CON1CCC(CN)CC1 + chlorine (ClCl) → CON1CCC(CN)CC1Cl + hydrogen chloride (Cl)                    chlorination of a saturated carbon                -140.4
CON1CCC(CN)CC1 + chlorine (ClCl) → CON1CCC(Cl)(CN)CC1 + hydrogen chloride (Cl)                  chlorination of a saturated carbon                -138.1
CON1CCC(CO)CC1 → CON1CCC(C=O)CC1 + hydrogen ([H][H])                                            loss of hydrogen from the alcohol                 72.3
CON1CCC(CO)CC1 + methane (C) → methanol (CO) + CON1CCC(C)CC1                                    exchange of groups with methane                   22.3
CON1CCC(Cc2ccccc2)CC1 + chlorine (ClCl) → CON1CCC(C(Cl)c2ccccc2)CC1 + hydrogen chloride (Cl)    chlorination of a saturated carbon                -130.6
CON1CCC(Cc2ccccc2)CC1 + chlorine (ClCl) → CON1CCC(Cc2cccc(Cl)c2)CC1 + hydrogen chloride (Cl)    chlorination of the aromatic ring                 -129.6
CON1CCC(Cl)CC1 + water (O) → CON1CCC(O)CC1 + hydrogen chloride (Cl)                             exchange of chlorine for hydroxyl                 23.9
CON1CCC(Cl)CC1 + chlorine (ClCl) → CON1CCC(Cl)CC1Cl + hydrogen chloride (Cl)                    chlorination of a saturated carbon                -127.3
CON1CCC(N(C)C)CC1 + chlorine (ClCl) → CON1CCC(N(C)CCl)CC1 + hydrogen chloride (Cl)              chlorination of a saturated carbon                -147.2
CON1CCC(N(C)C)CC1 + chlorine (ClCl) → CN(C)C1CCN(OCCl)CC1 + hydrogen chloride (Cl)              chlorination of a saturated carbon                -122.3
CON1CCC(NC(C)=O)CC1 + chlorine (ClCl) → CON1CCC(Cl)(NC(C)=O)CC1 + hydrogen chloride (Cl)        chlorination of a saturated carbon                -127.3
CON1CCC(NC(C)=O)CC1 + water (O) → acetic acid (CC(=O)O) + CON1CCC(N)CC1                         hydrolysis of the C(=O)-N bond                    23.3
CON1CCC(S(C)(=O)=O)CC1 + chlorine (ClCl) → CON1CCC(S(C)(=O)=O)C(Cl)C1 + hydrogen chloride (Cl)  chlorination of a saturated carbon                -119.9
CON1CCC(S(C)(=O)=O)CC1 + chlorine (ClCl) → CS(=O)(=O)C1CCN(OCCl)CC1 + hydrogen chloride (Cl)    chlorination of a saturated carbon                -135.3